**Electron affinities of radicals (computed, gas phase, 298.15 K, machine-learned potential, ±2 kJ/mol)**

radical,anion,electron affinity (kJ/mol)
CCOC(=O)[C](N)C(C)(C)C,CCOC(=O)[C-](N)C(C)(C)C,96
COc1ccnc(C[NH])n1,COc1ccnc(C[NH-])n1,98
CCOC(=O)C([NH])C(C)(C)C,CCOC(=O)C([NH-])C(C)(C)C,125
[CH2]C(=O)N1CC(S)CC1=O,[CH2-]C(=O)N1CC(S)CC1=O,208
CCC1=C[N]C(C2CC2)=N1,CCc1c[n-]c(C2CC2)n1,221
CC(=O)N1CC(S)[CH]C1=O,CC(=O)N1CC(S)[CH-]C1=O,241
CC(=O)N1CC([S])CC1=O,CC(=O)N1CC([S-])CC1=O,267
[CH2]S(=O)(=O)C(=O)C=CC(O)c1ccccc1,[CH2-]S(=O)(=O)C(=O)C=CC(O)c1ccccc1,272
COC(=O)[CH]c1cc(Br)nc(N(C)C2CCCCC2)c1B(O)O,COC(=O)[CH-]c1cc(Br)nc(N(C)C2CCCCC2)c1B(O)O,280
O=CC1=Cc2cccc(-c3ccccc3)c2[N]1,O=Cc1cc2cccc(-c3ccccc3)c2[n-]1,299
COC(=O)Cc1cc(Br)nc(N(C)C2CCCCC2)c1B([O])O,COC(=O)Cc1cc(Br)nc(N(C)C2CCCCC2)c1B([O-])O,306
[O]B(O)c1ccnc2cccnc12,[O-]B(O)c1ccnc2cccnc12,316